Calculated positions (Å), displacements from the relaxed shape (Å), forces (kJ/mol/Å, ±0.9) and work on the way back, half of force times distance (kJ/mol), distorted molecules. Atoms in the order of the SMILES, hydrogens last

## CC(=O)NNC(=S)NOC(F)(F)F

atom,x (Å),y (Å),z (Å),dx (Å),dy (Å),dz (Å),Fx (kJ/mol/Å),Fy (kJ/mol/Å),Fz (kJ/mol/Å),work (kJ/mol)
C1,2.425,-2.612,0.759,0.087,0.081,0.100,-30.7,-663.4,-413.5,48.9
C2,1.677,-1.501,0.576,0.024,-0.140,-0.011,-422.6,787.3,-120.4,59.5
O3,2.092,-0.459,0.997,0.040,-0.109,-0.142,235.9,319.9,232.8,29.2
N4,0.494,-1.205,-0.118,-0.035,0.123,0.065,135.0,-1207.5,-219.6,83.8
N5,-0.183,-0.139,-0.141,0.002,0.017,0.025,-223.9,540.6,69.0,-5.2
C6,-1.482,-0.029,-0.605,-0.042,0.100,-0.014,431.9,-573.9,8.5,37.8
S7,-2.263,-1.416,-1.271,0.009,0.016,-0.086,40.8,146.8,60.9,1.3
N8,-1.995,1.144,-0.489,0.049,0.014,0.100,-512.1,155.1,-147.9,18.9
O9,-1.479,2.034,0.332,0.005,0.022,-0.046,182.0,158.0,223.8,3.0
C10,-1.107,3.242,-0.363,-0.016,0.076,-0.113,732.5,-652.9,796.5,75.7
F11,-2.040,3.759,-0.740,0.064,-0.020,0.099,-1094.5,630.7,-623.0,72.2
F12,-0.232,2.915,-1.220,-0.074,-0.022,-0.057,193.6,32.2,-192.0,2.0
F13,-0.644,3.971,0.658,-0.048,0.030,-0.034,145.3,12.2,-4.1,3.2
H14,1.891,-3.380,0.005,0.021,0.057,-0.015,135.1,71.5,152.8,-2.3
H15,2.260,-3.009,1.715,-0.057,0.027,0.023,49.2,-47.7,130.6,0.5
H16,3.429,-2.486,0.347,0.052,0.079,-0.021,-14.4,1.2,77.0,1.1
H17,0.001,-2.118,-0.493,0.013,0.009,-0.003,48.0,276.6,62.9,-1.5
H18,0.360,0.621,0.325,0.076,0.026,-0.001,-89.7,-44.5,-43.9,4.0
H19,-3.005,1.004,-0.307,0.031,-0.048,0.097,58.6,57.9,-50.2,2.9

Sum of the work: 435.0 kJ/mol. Energy above the relaxed shape: 410.0 kJ/mol

## CC#CC[C@H](C#N)OC(F)(F)F

atom,x (Å),y (Å),z (Å),dx (Å),dy (Å),dz (Å),Fx (kJ/mol/Å),Fy (kJ/mol/Å),Fz (kJ/mol/Å),work (kJ/mol)
C1,-2.902,0.425,-2.617,-0.248,-0.089,0.118,2449.6,147.4,-21.1,311.6
C2,-1.905,0.382,-1.437,0.067,-0.044,0.012,-226.3,-29.8,44.3,6.7
C3,-1.294,0.397,-0.386,0.124,0.055,-0.004,-118.3,4.3,-268.7,6.7
C4,-0.462,0.228,0.741,0.237,0.016,-0.139,-1996.6,-0.1,274.7,255.7
C5,0.665,-0.157,0.574,-0.081,0.061,-0.072,1325.8,-683.5,-938.4,40.8
C6,0.720,-1.601,0.097,-0.094,-0.074,0.123,-0.6,-152.4,-487.8,24.3
N7,0.763,-2.588,-0.558,-0.083,-0.033,-0.006,-7.6,188.3,197.3,3.4
O8,1.219,-0.346,1.652,-0.142,-0.047,-0.283,973.4,6.3,1568.5,291.2
C9,2.638,-0.023,2.002,-0.036,-0.026,0.034,150.2,117.1,-353.0,10.2
F10,3.103,-0.050,3.394,0.005,0.111,0.191,-249.0,-26.0,-524.7,52.2
F11,3.446,-0.852,1.127,0.052,-0.084,-0.028,-193.6,175.7,324.2,17.0
F12,3.035,1.357,1.410,0.132,0.088,-0.194,-163.4,-372.5,231.5,49.6
H13,-2.111,-0.140,-3.387,0.119,0.059,0.052,-280.3,79.1,126.0,11.1
H14,-3.691,0.212,-2.610,0.022,-0.079,0.011,-1924.8,-600.9,90.5,-3.1
H15,-2.713,1.351,-2.907,-0.156,-0.161,0.250,-6.1,418.5,-160.9,53.3
H16,-1.053,-0.655,1.387,0.125,-0.132,-0.140,105.4,214.1,-105.9,0.1
H17,-0.531,1.022,1.310,0.141,-0.138,-0.105,-14.2,402.2,289.2,43.9
H18,1.193,0.589,0.107,-0.065,0.069,0.078,176.3,112.2,-285.4,13.0

Sum of the work: 1187.6 kJ/mol. Energy above the relaxed shape: 1052.6 kJ/mol

## CC(=O)Oc1cc(CF)on1

atom,x (Å),y (Å),z (Å),dx (Å),dy (Å),dz (Å),Fx (kJ/mol/Å),Fy (kJ/mol/Å),Fz (kJ/mol/Å),work (kJ/mol)
C1,0.091,2.775,2.296,-0.006,0.008,-0.021,-118.6,-84.4,109.2,1.1
C2,-0.352,1.618,1.426,-0.032,-0.005,-0.023,242.0,106.6,108.1,5.4
O3,-1.438,1.356,1.088,-0.005,0.009,-0.022,-203.5,-55.0,-67.5,-1.0
O4,0.775,0.899,1.079,-0.013,-0.009,0.004,-9.2,25.9,-4.2,0.1
C5,0.633,-0.154,0.248,0.001,0.019,-0.016,-6.1,-83.3,-29.9,0.6
C6,-0.318,-0.441,-0.766,-0.007,-0.013,-0.001,-40.6,49.4,-31.0,0.2
C7,0.094,-1.636,-1.263,-0.012,-0.017,-0.008,-36.9,58.8,37.3,0.4
C8,-0.423,-2.484,-2.360,-0.035,0.003,-0.010,98.4,-75.2,74.0,2.2
F9,0.331,-2.289,-3.483,-0.015,-0.021,0.021,22.4,25.4,-70.4,1.2
O10,1.170,-2.065,-0.589,-0.022,-0.017,-0.004,29.8,29.8,10.9,0.6
N11,1.525,-1.101,0.360,0.000,0.018,-0.025,13.0,-40.5,4.2,0.4
H12,0.739,3.416,1.780,-0.003,-0.017,0.031,78.0,84.7,-91.4,2.3
H13,0.659,2.423,3.165,-0.010,0.029,0.002,-20.0,-15.2,-21.9,0.1
H14,-0.792,3.322,2.651,-0.008,0.024,-0.006,30.7,-20.0,-22.3,0.3
H15,-1.150,0.177,-1.078,0.002,0.012,-0.011,23.4,-30.3,6.9,0.2
H16,-1.445,-2.264,-2.569,-0.016,-0.006,-0.006,-67.6,13.3,-13.7,-0.5
H17,-0.274,-3.532,-2.082,0.008,0.004,-0.002,-35.0,9.8,1.5,0.1

Sum of the work: 13.6 kJ/mol. Energy above the relaxed shape: 13.5 kJ/mol

## O=[N+]([O-])OCC[SiH3]

atom,x (Å),y (Å),z (Å),dx (Å),dy (Å),dz (Å),Fx (kJ/mol/Å),Fy (kJ/mol/Å),Fz (kJ/mol/Å),work (kJ/mol)
O1,2.883,-1.334,-0.397,0.095,-0.096,-0.050,-96.9,285.1,1.1,18.3
N2,1.926,-2.025,-0.614,0.008,0.022,-0.055,175.7,-197.6,116.4,4.7
O3,2.086,-3.188,-0.787,0.076,0.014,0.078,-195.2,-175.5,-96.3,12.4
O4,0.516,-1.593,-0.445,-0.076,0.023,-0.003,237.7,-377.8,-118.3,13.2
C5,0.547,-0.324,-0.143,0.072,-0.101,-0.075,-403.7,449.0,323.6,49.3
C6,-0.969,0.084,-0.008,0.038,0.030,-0.023,-150.5,-10.8,-163.5,1.1
Si7,-1.403,1.993,0.567,-0.028,0.164,0.063,-45.8,-341.8,-292.5,36.6
H8,1.033,0.305,-0.773,0.065,-0.081,0.050,126.6,139.3,-253.0,7.9
H9,0.923,-0.001,0.813,-0.054,0.072,-0.073,70.8,-88.2,84.3,8.2
H10,-1.532,-0.206,-1.019,-0.057,-0.057,-0.069,115.6,92.5,172.9,11.9
H11,-1.482,-0.627,0.688,-0.016,-0.011,-0.056,61.0,60.6,-12.7,0.5
H12,-0.707,2.090,1.723,0.080,-0.024,-0.105,113.1,60.4,259.0,9.8
H13,-0.821,2.814,-0.460,-0.036,0.062,0.025,4.0,68.7,-38.4,-1.6
H14,-2.863,1.985,0.630,-0.030,-0.047,0.071,-12.4,36.3,17.3,0.1

Sum of the work: 172.3 kJ/mol. Energy above the relaxed shape: 174.6 kJ/mol